Isomers, calculated (isolated molecules, 298.15 K):

C15H17F5N2O (±0.3 kcal/mol)

isomer: relative enthalpy (kcal/mol)
CC(C)[C@H]1CC[C@H]1C(F)(F)/C=N/c1cnccc1OC(F)(F)F: 3.0
CC(C)[C@H]1CC[C@@H]1C(F)(F)/C=N/c1cnccc1OC(F)(F)F: 0.0
CC(C)[C@H]1CC[C@H]1C(F)(F)/C=N\c1cnccc1OC(F)(F)F: 7.0
CC(C)[C@H]1CC[C@@H]1C(F)(F)/C=N\c1cnccc1OC(F)(F)F: 4.1

C10H12O2 (±0.5 kcal/mol)

CC(=O)COCc1ccccc1: 0.0
O=CCOCCc1ccccc1: 6.6
c1ccc(COC[C@H]2CO2)cc1: 28.0
CC#C[C@H](CO)Cc1ccco1: 39.6

C10H13O2PS (±0.2 kcal/mol)

CP(C)C(=O)/C=C\[C@H](O)c1cccs1: 0.0
CP(C)C(=O)/C=C/[C@H](O)c1cccs1: 0.1

C4H10N2S (±0.17 kcal/mol)

CS[C@H](N)[C@@H]1CN1: 0.0
CS[C@H](N)[C@H]1CN1: 0.3